Vibrations of FC(F)c1ccc2c(c1)ncc1c(CN[C@H]3CNCN3)[nH]nc12, C15H16F2N6 (calculated, gas phase, harmonic):

Harmonic vibrations (cm^-1): 16, 25, 28, 44, 61, 74, 114, 116, 143, 150, 195, 200, 232, 250, 252, 290, 320, 332, 428, 430, 454, 492, 504, 533, 550, 558, 610, 629, 646, 659, 673, 707, 708, 732, 744, 752, 803, 807, 810, 852, 856, 874, 893, 900, 919, 942, 943, 948, 973, 986, 991, 1013, 1041, 1051, 1082, 1088, 1094, 1120, 1138, 1140, 1158, 1165, 1171, 1174, 1228, 1238, 1245, 1279, 1297, 1309, 1313, 1324, 1328, 1336, 1357, 1375, 1376, 1396, 1410, 1415, 1434, 1443, 1464, 1485, 1490, 1496, 1503, 1513, 1514, 1540, 1541, 1585, 1606, 1656, 1678, 2982, 2994, 3040, 3052, 3079, 3105, 3107, 3117, 3146, 3190, 3194, 3209, 3494, 3530, 3570, 3650
Zero-point energy: 821 kJ/mol
Entropy at 298.15 K (vibrations below 60 cm^-1 counted as 60): 595.6 J/(mol K)
Rotational constants (GHz): 1.093, 0.080, 0.077